# Computed reaction energies (gas phase, 298.15 K, from a machine-learned potential, ±0.7 kcal/mol)

| reaction | type | ΔH (kcal/mol) |
| --- | --- | --- |
| CS(=O)(=O)c1cccc(CN)n1 + ClCl → CS(=O)(=O)c1nc(CN)ccc1Cl + Cl | chlorination of the aromatic ring | -24.0 |
| CS(=O)(=O)c1cccc(CN)n1 + O[N+](=O)[O-] → CS(=O)(=O)c1ccc([N+](=O)[O-])c(CN)n1 + O | nitration of the aromatic ring with nitric acid | -23.9 |
| Cc1cnnnc1O + O[N+](=O)[O-] → Cc1c(O)nnnc1[N+](=O)[O-] + O | nitration of the aromatic ring with nitric acid | -22.3 |
| Cc1cnnnc1O + ClCl → Cc1c(O)nnnc1Cl + Cl | chlorination of the aromatic ring | -28.7 |
| CC(=O)NN1CCC([N+](=O)[O-])CC1 + ClCl → CC(=O)NN1CCC([N+](=O)[O-])C(Cl)C1 + Cl | chlorination of a saturated carbon | -29.0 |
| CC(=O)NN1CCC([N+](=O)[O-])CC1 + ClCl → CC(=O)NN1CCC(Cl)([N+](=O)[O-])CC1 + Cl | chlorination of a saturated carbon | -26.3 |
| CCCNC(=O)NCC#N + ClCl → N#CCNC(=O)NCCCCl + Cl | chlorination of a saturated carbon | -29.6 |
| CCCNC(=O)NCC#N + O → CCCNC(=O)O + N#CCN | hydrolysis of the C(=O)-N bond | 1.1 |